# Calculated conformers of CC[C@H](O)[C@H](c1nc[nH]n1)[C@H](C)[C@@]12CCCC[C@@H]1CCCC2 (isolated molecules, atoms numbered as in the SMILES, hydrogens last, machine-learned potential, ±0.004 eV)

conformer: shape | relative energy (eV)
1: C1-C2-C3-O4 -69°; C2-C3-O4-H29 -80°; C2-C3-C5-C6 50°; C3-C5-C6-N7 -97°; C3-C5-C11-C12 -10°; hydrogen bond O4-H···N10 2.23 Å | 0.000
2: C1-C2-C3-O4 61°; C2-C3-O4-H29 58°; C2-C3-C5-C6 -48°; C3-C5-C6-N7 -68°; C3-C5-C11-C12 -3° | 0.031
3: C1-C2-C3-O4 68°; C2-C3-O4-H29 -85°; C2-C3-C5-C6 65°; C3-C5-C6-N7 45°; C3-C5-C11-C12 66°; hydrogen bond O4-H···N7 1.94 Å | 0.064
4: C1-C2-C3-O4 -59°; C2-C3-O4-H29 60°; C2-C3-C5-C6 -54°; C3-C5-C6-N7 -50°; C3-C5-C11-C12 43° | 0.073
5: C1-C2-C3-O4 -150°; C2-C3-O4-H29 -50°; C2-C3-C5-C6 -50°; C3-C5-C6-N7 -75°; C3-C5-C11-C12 -5° | 0.121